**Calculated isomers (isolated molecules, 298.15 K)**

C6H8O2S (±0.19 kcal/mol)

| isomer | enthalpy above the lowest of these (kcal/mol) |
| --- | --- |
| C=C(/C=C\S)C(=O)OC | 0.7 |
| C=C(/C=C/S)C(=O)OC | 0.0 |

C13H26BrNSSi (±0.3 kcal/mol)

| isomer | enthalpy above the lowest of these (kcal/mol) |
| --- | --- |
| CCC[Si](C)(C)[C@@]1(Br)[C@@H](N)[C@H]1SC1CCCC1 | 2.8 |
| CCC[Si](C)(C)[C@]1(Br)[C@@H](N)[C@@H]1SC1CCCC1 | 2.3 |
| CCC[Si](C)(C)[C@]1(Br)[C@@H](N)[C@H]1SC1CCCC1 | 1.8 |
| CCC[Si](C)(C)[C@]1(Br)[C@H](N)[C@H]1SC1CCCC1 | 0.0 |

C16H20F2N3OPS (±0.3 kcal/mol)

| isomer | enthalpy above the lowest of these (kcal/mol) |
| --- | --- |
| CC(=O)c1cc(CC[C@H](C[P@@](C)n2cnnc2)C(F)F)ccc1S | 1.1 |
| CC(=O)c1cc(CC[C@H](C[P@](C)n2cnnc2)C(F)F)ccc1S | 0.0 |

C5H9F3N2O (±0.5 kcal/mol)

| isomer | enthalpy above the lowest of these (kcal/mol) |
| --- | --- |
| CN(C)C/N=C\OC(F)(F)F | 43.1 |
| CN(/C=C\N)COC(F)(F)F | 39.5 |
| CN(C)/C=N/COC(F)(F)F | 34.9 |
| CO/C(CN)=N/CC(F)(F)F | 34.9 |
| C/N=C(/CCN)OC(F)(F)F | 31.5 |
| CN(CC(F)(F)F)C(=O)CN | 17.5 |
| CN(CN)C(=O)CC(F)(F)F | 15.7 |
| NCCNC(=O)CC(F)(F)F | 9.1 |
| NCCC(=O)NCC(F)(F)F | 7.2 |
| NC[C@H](CC(N)=O)C(F)(F)F | 2.0 |
| NC[C@H](CC(F)(F)F)C(N)=O | 1.2 |
| NC(=O)C[C@H](N)CC(F)(F)F | 0.0 |

C8H12O2 (±0.2 kcal/mol)

| isomer | enthalpy above the lowest of these (kcal/mol) |
| --- | --- |
| C=C(/C=C\C(=O)O)C(C)C | 6.4 |
| C=C(/C=C/C(=O)O)C(C)C | 0.0 |

C12H12OS2 (±0.2 kcal/mol)

| isomer | enthalpy above the lowest of these (kcal/mol) |
| --- | --- |
| C[S@](=O)[C@H](c1ccccc1)c1cccs1 | 0.3 |
| C[S@](=O)[C@@H](c1ccccc1)c1cccs1 | 0.0 |

C8H17NOS (±0.2 kcal/mol)

| isomer | enthalpy above the lowest of these (kcal/mol) |
| --- | --- |
| OCC[C@H]1CCN[C@@H](S)CC1 | 0.0 |
| OCC[C@H]1CCN[C@H](S)CC1 | 0.0 |

C13H13ClO2 (±0.3 kcal/mol)

| isomer | enthalpy above the lowest of these (kcal/mol) |
| --- | --- |
| O=C1[C@@H]([C@@H]2CO2)CC[C@H]1c1ccc(Cl)cc1 | 1.2 |
| O=C1[C@H](c2ccc(Cl)cc2)CC[C@H]1[C@@H]1CO1 | 1.1 |
| O=C1[C@H](c2ccc(Cl)cc2)CC[C@H]1[C@H]1CO1 | 1.1 |
| O=C1[C@@H]([C@H]2CO2)CC[C@H]1c1ccc(Cl)cc1 | 0.0 |